## Reaction enthalpies from bond strengths (computed, isolated molecules, 298.15 K, bond dissociation enthalpies in kJ/mol, from a machine-learned potential, ±2 kJ/mol)

COC(=O)CC=NCC(C)(C)C + chlorine (ClCl) -> hydrogen chloride (Cl) + COC(=O)C(Cl)C=NCC(C)(C)C
Broken: H-C in COC(=O)CC=NCC(C)(C)C 359, Cl-Cl in chlorine (ClCl) 242
Formed: H-Cl in hydrogen chloride (Cl) 431, C-Cl in COC(=O)C(Cl)C=NCC(C)(C)C 274
ΔH = 601 - 705 = -104 kJ/mol